Computed geometry (gas phase, Å, at the energy minimum):

31
C12H17ClSi
Cl 1.4735 3.1853 1.6342
C 0.2715 1.2119 -1.7812
H 1.5233 4.4078 -1.2750
H -0.4598 2.7305 0.3719
H -0.5579 -0.9905 3.5399
H 0.9168 0.8917 0.2307
C -1.0483 -0.5717 -2.7426
C 0.9762 3.5076 -1.0258
C 1.6288 -2.1704 1.4479
H -0.1324 4.4696 0.5239
C 0.3010 3.5001 0.2989
H -0.4537 1.1954 -3.8037
H -2.2926 -2.9057 0.9848
H -0.0773 0.3964 2.5646
C -0.9955 -1.2672 -1.5370
C 0.9249 2.5212 -1.9322
H -1.5836 -0.9880 -3.5848
Si -0.1513 -1.6676 1.1925
C -0.4128 0.6551 -2.8667
H -1.1940 -3.7127 2.1010
H 2.2841 -1.2981 1.4355
H -1.7239 -0.2279 2.4561
C 0.3372 0.4851 -0.5901
H 1.9609 -2.8478 0.6604
C -0.2937 -0.7560 -0.4409
H -0.9498 -3.8701 0.3648
C -0.6774 -0.5155 2.5649
C -1.2496 -3.1771 1.1522
H 1.3943 2.7043 -2.8924
H -1.5005 -2.2215 -1.4585
H 1.7615 -2.6743 2.4067
SMILES: C[Si](C)(C)c1cccc(/C=C\CCl)c1

14
C3H5N3O3
H -0.2857 1.5124 -2.0247
N -0.1669 -0.2487 2.9071
C 0.3287 0.6205 -2.1356
N -1.1348 -0.6610 2.2540
O 0.1025 1.0803 0.4338
O -0.2077 -0.3841 -1.2448
O 1.6627 0.8655 -1.9011
H 0.2292 0.1851 -3.1217
C -0.8064 -1.1036 0.9078
H -1.7217 -1.4870 0.4678
N 0.6220 0.1408 3.6184
C -0.2634 0.0042 0.0319
H -0.0753 -1.9167 0.9049
H 1.7167 1.3924 -1.0976
SMILES: [N-]=[N+]=NCC(=O)OCO